**Torsional energies, computed (isolated molecules, the rest relaxed at each angle, atoms numbered as in the SMILES, hydrogens last, ±0.1 kcal/mol)**

CO[C@@H]1NC(=O)[C@@H]1c1ccc(C)cc1

C1-O2-C3-N4 angle (degrees): energy (kcal/mol)
- 0: 4.0
- 60: 1.8
- 120: 8.1
- 180: 0.0
- 240: 2.9
- 300: 1.6

C[S@@](=O)c1ccc[nH]1

C1-S2-C4-C5 angle (degrees): energy (kcal/mol)
- 0: 2.9
- 60: 0.3
- 120: 1.4
- 180: 5.7
- 240: 4.5
- 300: 3.5

Fc1cc(C2CC2)[nH]n1

C3-C4-C5-C6 angle (degrees): energy (kcal/mol)
- 0: 0.0
- 60: 0.0
- 120: 0.1
- 180: 0.7
- 240: 0.1
- 300: 0.0

C=C(C)Oc1ccccc1

C1-C2-O4-C5 angle (degrees): energy (kcal/mol)
- 0: 0.0
- 60: 2.3
- 120: 1.3
- 180: 3.2
- 240: 1.3
- 300: 2.3

CC(=N)[N+](=O)[O-]

C1-C2-N4-O5 angle (degrees): energy (kcal/mol)
- 0: 0.0
- 60: 3.7
- 120: 3.8
- 180: 0.0
- 240: 3.8
- 300: 3.7

FC(F)c1ccno1

F1-C2-C4-C5 angle (degrees): energy (kcal/mol)
- 0: 0.1
- 60: 0.5
- 120: 0.1
- 180: 2.2
- 240: 0.1
- 300: 0.5